Deprotonation enthalpies, computed (gas phase, 298.15 K, from a machine-learned potential, ±2 kJ/mol):

COC(=O)c1ccc(N)o1

ion formed: atom, deprotonation enthalpy (kJ/mol)
COC(=O)c1ccc([NH-])o1: N, 1452

COC(=O)c1ccc(O)o1

COC(=O)c1ccc([O-])o1: O, 1363

COC(=O)c1ccc(OS(=O)(=O)O)o1

COC(=O)c1ccc(OS(=O)(=O)[O-])o1: O, 1246

COC(=O)c1ccc(S(C)=O)o1

[CH2-]S(=O)c1ccc(C(=O)OC)o1: C, 1524

COC(=O)c1ccc(S)o1

COC(=O)c1ccc([S-])o1: S, 1363